Computed isomers (gas phase, 298.15 K):

**C14H11FN4O (±0.9 kcal/mol)**

isomer	relative enthalpy (kcal/mol)
ONc1cc(Nc2ccc(F)cn2)c2ccccc2n1	0.0
O=C(Nc1cc2c([nH]1)CC2)c1[nH]cc2c(F)cncc12	12.9
CC(=O)N/C(=N/C#Cc1cc(F)n[nH]1)c1ccccc1	20.1

**C12H21NO3 (±0.7 kcal/mol)**

isomer	relative enthalpy (kcal/mol)
COC(=O)N(C(C)=O)[C@]1(C)CC[C@H](C)[C@@H]1C	0.0
CC[C@]12C[C@H](CN)O[C@H]1CCC[C@@H]2C(=O)O	0.2
CC(=O)O[C@H](CC1CC1)C(=O)NCC(C)C	11.0
O=C(OC1CCNCC1)[C@H]1CCCCOC1	20.1
CC(=O)[C@]1(CN)CO[C@@H]2C[C@H](C(C)C)O[C@@H]21	24.3
O=[N+]([O-])[C@H]1CCC[C@H]2[C@@H](CCCC[C@@H]2O)C1	73.5

**C8H12O2S (±0.2 kcal/mol)**

isomer	relative enthalpy (kcal/mol)
CSCC(=O)/C=C\CC(C)=O	0.0
CSCC(=O)/C=C/CC(C)=O	0.7

**C11H13BO3 (±0.2 kcal/mol)**

isomer	relative enthalpy (kcal/mol)
OB(O)/C=C/[C@H]1C[C@H]1Oc1ccccc1	0.0
OB(O)/C=C\[C@H]1C[C@@H]1Oc1ccccc1	0.2
OB(O)/C=C/[C@H]1C[C@@H]1Oc1ccccc1	0.2
OB(O)/C=C\[C@H]1C[C@H]1Oc1ccccc1	0.9

**C5H11N3O3 (±0.5 kcal/mol)**

isomer	relative enthalpy (kcal/mol)
CC(=O)NCNC(=O)OCN	0.0
NCCNC(=O)OCC(N)=O	4.3
NC(=O)CNC(=O)[C@H](N)CO	4.7
CC(=O)OCNC(=O)NCN	4.7
NC[C@H](N)C(=O)OCC(N)=O	8.6
NCCOC(=O)[C@H](N)C(N)=O	10.1
COC(=O)[C@H](N)C(=O)NCN	15.3
CC(=O)NN(C(=O)O)N(C)C	46.7
O=C(O)N1CCCN[C@H]1NO	47.5
CCCNC(=O)NC[N+](=O)[O-]	71.3
CN(C)CC(=O)NC[N+](=O)[O-]	88.1
NC[C@H]1CN([N+](=O)[O-])CCO1	111.6

**C10H18BNO4 (±0.3 kcal/mol)**

isomer	relative enthalpy (kcal/mol)
C[C@H](C#N)[C@H]1O[C@H](CO)CCC[C@@H]1B(O)O	0.0
C[C@H](C#N)[C@@H]1O[C@H](CO)CCC[C@H]1B(O)O	0.2
C[C@H](C#N)[C@H]1O[C@H](CO)CCC[C@H]1B(O)O	2.1
C[C@H](C#N)[C@H]1O[C@@H](CO)CCC[C@H]1B(O)O	2.4